Isomers (calculated, isolated molecules, 298.15 K)

C15H23NS2 (±3 kJ/mol):

{"isomer": "N#C[C@H]1CC[C@H]2[C@H](CS[C@H]3CCCSC3)CC[C@H]21", "delta_h_relative_to_the_lowest_isomer_listed_kj_per_mol": 0.0}
{"isomer": "CCSc1cccc(CS[C@H]2C[C@@H](CC)CN2)c1", "delta_h_relative_to_the_lowest_isomer_listed_kj_per_mol": 29.2}

C9H7ClN2O (±2 kJ/mol):

{"isomer": "CC(=O)Nc1cc(Cl)cc(C#N)c1", "delta_h_relative_to_the_lowest_isomer_listed_kj_per_mol": 0.0}
{"isomer": "CC(=O)Nc1ccc(C#N)c(Cl)c1", "delta_h_relative_to_the_lowest_isomer_listed_kj_per_mol": 0.9}

C18H30O (±1.2 kJ/mol):

{"isomer": "O=C(C[C@H]1CC[C@@H]2CCCC[C@H]2C1)C1CCCCC1", "delta_h_relative_to_the_lowest_isomer_listed_kj_per_mol": 0.0}
{"isomer": "O=C(C[C@H]1CC[C@H]2CCCC[C@@H]2C1)C1CCCCC1", "delta_h_relative_to_the_lowest_isomer_listed_kj_per_mol": 17.3}
{"isomer": "O=C(C[C@H]1CC[C@@H]2CCCC[C@@H]2C1)C1CCCCC1", "delta_h_relative_to_the_lowest_isomer_listed_kj_per_mol": 35.8}
{"isomer": "O=C(C[C@H]1CC[C@H]2CCCC[C@H]2C1)C1CCCCC1", "delta_h_relative_to_the_lowest_isomer_listed_kj_per_mol": 37.0}

C7H10N2 (±0.8 kJ/mol):

{"isomer": "C=C[C@H](C#N)N/C=C/C", "delta_h_relative_to_the_lowest_isomer_listed_kj_per_mol": 0.0}
{"isomer": "C=C[C@H](C#N)N/C=C\\C", "delta_h_relative_to_the_lowest_isomer_listed_kj_per_mol": 2.7}